# Computed bonds broken and formed (isolated molecules, 298.15 K, bond dissociation enthalpies in kJ/mol, ±2 kJ/mol)

CC(=O)NC1C=CC(P(C)C)C=C1 + hydrogen ([H][H]) → CP(C)C1C=CCC=C1 + acetamide (CC(N)=O): ΔH -46.8 kJ/mol
  broken: C-N in CC(=O)NC1C=CC(P(C)C)C=C1 296.4, H-H in hydrogen ([H][H]) 435.4
  formed: C-H in CP(C)C1C=CCC=C1 311.7, N-H in acetamide (CC(N)=O) 466.9

CC(C)C1C=CC(N(C)C)C=C1 + chlorine (ClCl) → hydrogen chloride (Cl) + CC(CCl)C1C=CC(N(C)C)C=C1: ΔH -121.2 kJ/mol
  broken: H-C in CC(C)C1C=CC(N(C)C)C=C1 423.4, Cl-Cl in chlorine (ClCl) 242.0
  formed: H-Cl in hydrogen chloride (Cl) 431.1, C-Cl in CC(CCl)C1C=CC(N(C)C)C=C1 355.5